# Calculated reaction thermochemistry (isolated molecules, 298.15 K, machine-learned potential, ±0.6 kcal/mol)

reaction: type, reaction enthalpy (kcal/mol), ΔG (kcal/mol)
CN(C)C(O)(O)CCl + chlorine (ClCl) -> CN(CCl)C(O)(O)CCl + hydrogen chloride (Cl): chlorination of a saturated carbon, -33.9, -33.3
CN(C)C(O)(O)CCl + methane (C) -> chloromethane (CCl) + CN(C)C(C)(O)O: exchange of groups with methane, 3.0, 1.4
O=Cc1cc(O)on1 + hydrogen cyanide (C#N) -> N#CC(O)c1cc(O)on1: addition of hydrogen cyanide to the carbonyl group, -10.6, 0.1
O=Cc1cc(O)on1 + methanol (CO) -> COC(O)c1cc(O)on1: addition of methanol to the carbonyl group, -10.7, 1.7
Nc1nc(F)co1 + chlorine (ClCl) -> Nc1nc(F)c(Cl)o1 + hydrogen chloride (Cl): chlorination of the aromatic ring, -23.7, -23.3
Nc1nc(F)co1 + nitric acid (O[N+](=O)[O-]) -> Nc1nc(F)c([N+](=O)[O-])o1 + water (O): nitration of the aromatic ring with nitric acid, -22.8, -21.6